# Isomers, calculated (gas phase, 298.15 K)

## C9H9NO2 (±2 kJ/mol)

| isomer | ΔH relative to the lowest isomer listed (kJ/mol) |
| --- | --- |
| CC(O)(O)c1ccc(C#N)cc1 | 0.0 |
| N#CC(O)(O)Cc1ccccc1 | 34.1 |

## C11H23NO2 (±3 kJ/mol)

| isomer | ΔH relative to the lowest isomer listed (kJ/mol) |
| --- | --- |
| CO[C@]1(OC(C)(C)C)CCCCCN1 | 0.0 |
| CO[C@H]1COC[C@@H](CNC(C)(C)C)C1 | 36.9 |

## C7H8O3 (±0.8 kJ/mol)

| isomer | ΔH relative to the lowest isomer listed (kJ/mol) |
| --- | --- |
| CC#CC(=O)/C=C/C(O)O | 0.0 |
| CC#CC(=O)/C=C\C(O)O | 6.2 |